## Computed reaction enthalpies from bond strengths (gas phase, 298.15 K, bond dissociation enthalpies in kJ/mol, ±2 kJ/mol)

NC(Cc1ccccc1)C(=O)OCS + chlorine, ClCl → NCl + O=C(OCS)C(Cl)Cc1ccccc1
Broken: N-C in NC(Cc1ccccc1)C(=O)OCS 336.6, Cl-Cl in chlorine, ClCl 242.0
Formed: N-Cl in NCl 256.4, C-Cl in O=C(OCS)C(Cl)Cc1ccccc1 308.2
ΔH = 578.6 - 564.6 = 14.0 kJ/mol

NC(Cl)C(=O)OCC1CC1 + chlorine, ClCl → NC(Cl)C(=O)OCCl + chlorocyclopropane, ClC1CC1
Broken: C-C in NC(Cl)C(=O)OCC1CC1 417.7, Cl-Cl in chlorine, ClCl 242.0
Formed: C-Cl in NC(Cl)C(=O)OCCl 337.8, C-Cl in chlorocyclopropane, ClC1CC1 383.8
ΔH = 659.7 - 721.6 = -61.9 kJ/mol